Calculated positions (Å), a relaxed molecule. Atoms in the order of the SMILES, hydrogens last

{"atoms": ["N", "C", "C", "C", "C", "C", "C", "O", "C", "O", "C", "C", "C", "C", "C", "C", "C", "H", "H", "H", "H", "H", "H", "H", "H", "H", "H", "H", "H", "H"],
 "positions": [[-4.846, 0.561, -4.432], [-4.189, 0.093, -3.601], [-3.377, -0.485, -2.569], [-2.013, -0.683, -2.784], [-1.233, -1.243, -1.783], [-1.805, -1.613, -0.566], [-0.967, -2.204, 0.531], [-0.542, -1.191, 1.46], [0.59, -0.531, 1.124], [1.226, -0.785, 0.127], [0.892, 0.49, 2.138], [1.966, 1.293, 2.117], [3.047, 1.342, 1.134], [4.436, 1.664, 1.647], [3.684, 2.691, 0.872], [-3.169, -1.412, -0.362], [-3.959, -0.85, -1.353], [-1.574, -0.396, -3.729], [-0.173, -1.386, -1.934], [-1.552, -2.895, 1.131], [-0.093, -2.709, 0.127], [0.174, 0.574, 2.942], [2.059, 2.002, 2.935], [2.976, 0.663, 0.302], [4.547, 1.812, 2.711], [5.258, 1.157, 1.166], [3.987, 2.897, -0.141], [3.283, 3.537, 1.412], [-3.617, -1.698, 0.581], [-5.017, -0.696, -1.198]]}

Bonds of each atom but hydrogen, with their lengths:
N1: C2 1.158
C2: N1 1.158, C3 1.435
C3: C2 1.435, C4 1.395, C17 1.397
C4: C3 1.395, C5 1.387, H18 1.081
C5: C4 1.387, C6 1.395, H19 1.080
C6: C5 1.395, C7 1.502, C16 1.394
C7: C6 1.502, O8 1.439, H20 1.086, H21 1.087
O8: C7 1.439, C9 1.353
C9: O8 1.353, O10 1.210, C11 1.470
O10: C9 1.210
C11: C9 1.470, C12 1.341, H22 1.081
C12: C11 1.341, C13 1.462, H23 1.086
C13: C12 1.462, C14 1.515, C15 1.515, H24 1.076
C14: C13 1.515, C15 1.490, H25 1.080, H26 1.079
C15: C13 1.515, C14 1.490, H27 1.077, H28 1.081
C16: C6 1.394, C17 1.386, H29 1.082
C17: C3 1.397, C16 1.386, H30 1.080

Double bonds: C9=O10, C11=C12
Triple bond: N1#C2
Aromatic bonds: C3:C4, C3:C17, C4:C5, C5:C6, C6:C16, C16:C17

SMILES: N#Cc1ccc(COC(=O)/C=C\C2CC2)cc1